**Calculated deprotonation enthalpies of C#CCN(C)C(=O)CO (isolated molecules, 298.15 K, machine-learned potential, ±2 kJ/mol)**

ion formed: atom, deprotonation enthalpy (kJ/mol)
- C#CCN(C)C(=O)C[O-]: O, 1520.0
- [C-]#CCN(C)C(=O)CO: C, 1530.6
- C#CCN(C)C(=O)[CH-]O: C, 1542.0